Reaction enthalpies from bond strengths (computed, isolated molecules, 298.15 K, bond dissociation enthalpies in kJ/mol, from a machine-learned potential, ±2 kJ/mol)

CCc1ccc(CO)nn1 + C → CCc1ccc(C(C)O)nn1 + [H][H]; broken C-H in CCc1ccc(CO)nn1 335.4, C-H in C 438.0; formed C-C in CCc1ccc(C(C)O)nn1 302.3, H-H in [H][H] 435.4; ΔH 773.4 - 737.7 = 35.7 kJ/mol